Geometry, calculated (gas phase, Å, at the energy minimum)

c1ccc(CC[C@H]2CNC[C@@H]3CCC[C@H]32)nc1, C15H22N2:

Rotational constants (GHz): 1.132, 0.273, 0.253

39
C15H22N2
H 0.4503 0.0925 -1.8939
C 0.0079 2.5743 -3.1179
C 1.3311 1.8569 -2.7436
H 2.1593 -0.5026 1.1351
H 0.6234 -3.0266 0.0390
H -2.4428 0.6203 -0.4265
H 1.1342 1.6611 1.6631
H -1.5317 3.2288 -1.6724
H 1.2862 -4.4667 1.9638
H -1.0525 2.0905 1.0426
C -0.9379 -2.0476 1.1363
C 0.9649 0.9920 -1.5427
H -1.7815 -2.5300 4.2413
H 1.7459 1.2841 -3.5721
H 2.6371 1.4691 -0.2986
C 2.0731 0.5708 -0.6027
C -0.6087 1.2641 0.4772
C 0.4793 -3.7532 2.0597
C 0.5846 0.7745 1.3079
H 0.5415 2.7552 -0.4799
H -2.2964 0.2112 1.2610
N -1.5960 -1.9097 2.2914
C -1.2254 -2.6745 3.3236
C 0.1079 -2.9616 0.9861
H 0.0513 -4.1983 4.1320
C -0.2011 -3.6073 3.2638
C -1.4088 -1.2135 -0.0283
H -0.6752 -1.2844 -0.8279
H 2.0848 2.5882 -2.4423
C -1.7443 0.2402 0.3207
H -1.6674 1.5502 -2.1779
C -0.9566 2.3395 -1.9293
H -0.4087 2.1763 -4.0418
C -0.0364 1.8763 -0.8047
H 2.7717 -0.1154 -1.0839
H -2.3284 -1.6814 -0.3925
N 1.4523 -0.1087 0.5299
H 0.2345 0.2280 2.1844
H 0.1782 3.6375 -3.2801

c1ccc(CC[C@H]2CNC[C@@H]3CCC[C@@H]32)nc1, C15H22N2:

Rotational constants (GHz): 0.896, 0.289, 0.252

39
C15H22N2
H 0.6227 -2.5149 -2.2159
H 3.2368 -0.2097 1.0164
C 1.7129 -0.4764 -0.4749
H 3.7333 2.0673 -0.0009
C -2.3064 -2.4031 0.7880
C 0.6230 3.1886 1.8479
N -0.2407 -2.0269 -2.4213
H 2.3701 -0.0477 -1.2379
C -3.1282 -1.1067 0.6126
H 0.7568 -0.2757 -2.9402
H -0.9584 -0.1056 -2.6205
N 0.8600 1.8783 1.7324
H -3.9436 -1.2555 -0.0942
C 2.1760 0.0207 0.9018
C -0.7510 -0.7030 0.1470
C 2.8521 2.4187 0.5187
H 1.8581 -1.5598 -0.5123
H -0.3791 -0.5655 1.1643
H -3.5811 -0.8044 1.5552
C 2.5945 3.7746 0.6463
H -0.2756 3.4590 2.3882
H -2.8637 -3.2939 0.4936
C -2.1372 -0.0435 0.0883
C 1.9608 1.4971 1.0721
H -2.3869 0.2359 -0.9360
H -2.0247 -2.5283 1.8345
H -2.2272 -2.0406 -1.8540
H 1.2034 5.2168 1.4524
H 3.2729 4.5055 0.2293
H -2.1501 0.8712 0.6795
C 0.2680 -0.1255 -0.8389
H 0.1768 0.9661 -0.8191
C 1.4496 4.1731 1.3250
H 1.6405 -0.4945 1.6970
C -1.0475 -2.1959 -0.0544
H -0.2207 -2.8184 0.3002
H -1.4108 -3.5819 -1.6719
C -0.0444 -0.5891 -2.2684
C -1.2911 -2.5066 -1.5300

c1ccc(CC[C@H]2CNCC[C@H]2CCc2ccncc2)cc1, C20H26N2:

Rotational constants (GHz): 0.292, 0.281, 0.178

48
C20H26N2
C 2.3858 3.0258 -0.8870
C -0.9101 -1.1256 -1.9996
H 2.9471 1.5215 -2.3308
H 0.5747 1.1911 -1.7703
H -4.0727 -0.1525 -1.2819
H 3.4145 1.1435 -0.6800
H -0.2048 0.4405 0.3367
C 1.5552 -0.6899 -1.5796
C 1.6408 0.1710 1.3697
C -2.7707 -0.7966 2.6322
C -2.0428 -0.8538 -1.2384
H -3.6653 -2.7262 2.3290
C -2.1922 -0.4191 -3.9050
H 0.6161 -2.6250 2.3748
H -3.7166 -0.2788 2.7089
C -1.0045 -0.9007 -3.3724
N 1.8280 3.1839 0.4517
H 1.6812 3.4846 -1.5867
C -3.1867 -0.3711 -1.8652
H -2.2784 -0.2420 -4.9696
C 0.7937 0.8859 0.3161
C -1.5803 -0.0836 2.7459
H 0.1846 -1.7805 -0.3038
C -0.3466 -0.7265 2.6528
N -3.2803 -0.1473 -3.1774
H 3.3132 3.5956 -0.9452
H 0.2528 2.5312 1.6382
C -2.7430 -2.1701 2.4193
H -0.1348 2.7868 -0.0519
H 0.6066 -2.6030 -1.7922
C 0.6234 2.3807 0.6238
H 1.6224 -0.4556 3.4259
H 1.8900 -0.8345 1.0227
H 2.5207 2.9154 1.1396
C -0.3333 -2.1074 2.4432
H 2.5949 0.6857 1.5097
C -1.5182 -2.8248 2.3259
C 1.3374 0.7492 -1.1162
C 0.3603 -1.6261 -1.3693
H 0.7464 1.0337 3.1477
C 2.6133 1.5719 -1.2908
H 2.4240 -1.1167 -1.0719
H 1.8119 -0.6651 -2.6422
H -2.0410 -1.0151 -0.1673
H -1.6094 0.9864 2.9099
H -0.1648 -1.0984 -4.0259
C 0.9441 0.0447 2.7320
H -1.4867 -3.8934 2.1647

c1ccc(CC[C@H]2NCCCC[C@H]3S[C@@H]23)cc1, C15H21NS:

Rotational constants (GHz): 0.699, 0.264, 0.238

38
C15H21NS
H 0.2724 -3.2585 0.0644
C 0.2817 -1.9873 1.7888
C -2.2379 -3.0965 2.3346
C -1.5287 -3.4925 1.2080
H -1.3976 2.4223 0.5028
H 1.5637 2.4194 -2.1438
H -1.9447 -4.2309 0.5370
H -0.4290 3.5008 -3.0082
C -0.4746 2.4187 -2.8632
C 0.9553 1.8727 -2.8554
C -1.6854 -2.1524 3.1957
H 1.3943 2.0058 -3.8463
H -0.4176 0.2396 0.4290
C -0.2789 -2.9403 0.9403
H 0.4351 -1.1658 -1.1565
H -2.2255 -1.8460 4.0806
H -1.0143 2.0146 -3.7235
H -3.2084 -3.5226 2.5449
H 1.2304 0.6371 2.1687
H -0.5311 3.6956 -0.3643
C -0.4376 -1.6055 2.9237
C -0.6729 2.6143 -0.3024
C -1.2801 2.1106 -1.6047
C 1.5485 0.1431 1.2459
H -0.0146 -0.8757 3.6028
H 0.9913 2.4220 0.8452
H -1.4501 1.0337 -1.5294
C 1.6203 -1.3674 1.4815
S 2.5761 -0.2483 -1.8472
H 2.3055 -1.5511 2.3117
C 1.0131 0.4013 -2.5264
C 0.5926 0.5679 0.1355
C 0.8862 -0.1791 -1.1620
N 0.6261 2.0149 -0.0041
H 0.6103 -0.2381 -3.3062
H 2.5441 0.5166 0.9951
H -2.2704 2.5608 -1.6992
H 2.0523 -1.8540 0.6062